Computed geometry (isolated molecules, Å, at the energy minimum)

**C1CC[C@]23CC[C@@H]2CCSCC[C@@H]3C1, C13H22S**

36
C1CC[C@]23CC[C@@H]2CCSCC[C@@H]3C1 C13H22S
C -1.707 -2.064 -1.123
C -0.563 -2.555 -0.240
C 0.071 -1.422 0.568
C 0.480 -0.254 -0.327
C 1.681 -0.643 -1.240
C 2.637 -0.010 -0.219
C 1.446 0.773 0.367
C 1.483 1.011 1.865
C 0.579 2.117 2.381
S -1.195 1.807 2.274
C -1.564 2.136 0.526
C -1.874 0.898 -0.314
C -0.723 0.277 -1.112
C -1.275 -0.870 -1.972
H -2.559 -1.788 -0.498
H -2.051 -2.872 -1.771
H 0.199 -3.014 -0.875
H -0.915 -3.337 0.435
H 0.944 -1.805 1.104
H -0.629 -1.065 1.329
H 1.820 -1.697 -1.473
H 1.658 -0.078 -2.173
H 3.477 0.570 -0.596
H 3.010 -0.744 0.497
H 1.363 1.731 -0.158
H 1.268 0.084 2.401
H 2.512 1.286 2.123
H 0.793 3.060 1.873
H 0.757 2.279 3.445
H -0.745 2.723 0.107
H -2.440 2.783 0.543
H -2.342 0.157 0.334
H -2.635 1.178 -1.049
H -0.345 1.057 -1.785
H -2.113 -0.511 -2.573
H -0.501 -1.195 -2.673

Rotational constants (GHz): 0.861, 0.561, 0.430

**CC(C)(CNC(=O)Nc1ccccc1)[C@H]1CCSC1, C15H22N2OS**

41
CC(C)(CNC(=O)Nc1ccccc1)[C@H]1CCSC1 C15H22N2OS
C 0.455 3.783 -1.055
C 0.715 2.472 -0.314
C 1.857 2.682 0.682
C -0.571 2.142 0.466
N -0.485 0.979 1.323
C -0.990 -0.234 0.937
O -1.608 -0.389 -0.101
N -0.734 -1.243 1.839
C -1.152 -2.582 1.782
C -1.861 -3.129 0.711
C -2.227 -4.471 0.755
C -1.902 -5.277 1.838
C -1.192 -4.727 2.900
C -0.820 -3.391 2.872
C 1.060 1.314 -1.271
C 0.096 1.107 -2.438
C 0.666 -0.049 -3.243
S 2.471 0.222 -3.282
C 2.447 1.419 -1.909
H -0.435 3.722 -1.681
H 1.298 4.055 -1.690
H 0.306 4.594 -0.340
H 1.563 3.393 1.456
H 2.144 1.745 1.162
H 2.742 3.081 0.187
H -0.829 3.006 1.084
H -1.396 1.965 -0.220
H 0.092 1.033 2.142
H -0.258 -0.988 2.686
H -2.118 -2.510 -0.130
H -2.776 -4.885 -0.079
H -2.196 -6.316 1.856
H -0.925 -5.334 3.753
H -0.267 -2.969 3.702
H 1.052 0.392 -0.679
H -0.912 0.875 -2.098
H 0.071 2.003 -3.061
H 0.451 -1.000 -2.761
H 0.294 -0.076 -4.264
H 2.630 2.419 -2.303
H 3.244 1.169 -1.213

Rotational constants (GHz): 0.564, 0.174, 0.150

**O=Cc1cnc(C(F)F)cc1CO, C8H7F2NO2**

20
O=Cc1cnc(C(F)F)cc1CO C8H7F2NO2
O 1.886 -2.285 -1.562
C 1.773 -1.080 -1.660
C 0.871 -0.230 -0.862
C 0.986 1.143 -1.056
N 0.247 2.058 -0.426
C -0.656 1.591 0.430
C -1.489 2.633 1.124
F -1.416 2.467 2.469
F -2.795 2.481 0.782
C -0.862 0.238 0.695
C -0.091 -0.713 0.048
C -0.306 -2.182 0.322
O 0.803 -2.786 0.945
H 2.378 -0.530 -2.399
H 1.717 1.525 -1.760
H -1.169 3.640 0.868
H -1.618 -0.059 1.409
H -0.559 -2.688 -0.613
H -1.148 -2.287 1.003
H 1.447 -2.936 0.244

Rotational constants (GHz): 1.625, 0.455, 0.386